Computed bond lengths and angles (gas phase, atoms numbered as in the SMILES, hydrogens last)

**COC(=O)c1cccc(C(=O)NCC=O)c1**

{"bond": "C1-O2", "length_angstrom": 1.432}
{"bond": "O2-C3", "length_angstrom": 1.342}
{"bond": "C3=O4", "length_angstrom": 1.206}
{"bond": "C3-C5", "length_angstrom": 1.487}
{"bond": "C5:C6", "length_angstrom": 1.393}
{"bond": "C6:C7", "length_angstrom": 1.389}
{"bond": "C7:C8", "length_angstrom": 1.389}
{"bond": "C8:C9", "length_angstrom": 1.394}
{"bond": "C9-C10", "length_angstrom": 1.496}
{"bond": "C10=O11", "length_angstrom": 1.221}
{"bond": "C10-N12", "length_angstrom": 1.356}
{"bond": "N12-C13", "length_angstrom": 1.433}
{"bond": "C13-C14", "length_angstrom": 1.500}
{"bond": "C14=O15", "length_angstrom": 1.207}
{"bond": "C9:C16", "length_angstrom": 1.392}
{"bond": "C16:C5", "length_angstrom": 1.393}
{"bond": "C1-H17", "length_angstrom": 1.083}
{"bond": "C1-H18", "length_angstrom": 1.087}
{"bond": "C1-H19", "length_angstrom": 1.087}
{"bond": "C6-H20", "length_angstrom": 1.080}
{"bond": "C7-H21", "length_angstrom": 1.080}
{"bond": "C8-H22", "length_angstrom": 1.080}
{"bond": "N12-H23", "length_angstrom": 1.006}
{"bond": "C13-H24", "length_angstrom": 1.095}
{"bond": "C13-H25", "length_angstrom": 1.094}
{"bond": "C14-H26", "length_angstrom": 1.101}
{"bond": "C16-H27", "length_angstrom": 1.080}

{"angle": "C1-O2-C3", "value_degrees": 114.3}
{"angle": "O2-C3-O4", "value_degrees": 123.4}
{"angle": "O2-C3-C5", "value_degrees": 112.4}
{"angle": "O4-C3-C5", "value_degrees": 124.2}
{"angle": "C3-C5-C6", "value_degrees": 118.0}
{"angle": "C3-C5-C16", "value_degrees": 121.8}
{"angle": "C6-C5-C16", "value_degrees": 120.2}
{"angle": "C5-C6-C7", "value_degrees": 119.8}
{"angle": "C6-C7-C8", "value_degrees": 120.0}
{"angle": "C7-C8-C9", "value_degrees": 120.3}
{"angle": "C8-C9-C10", "value_degrees": 117.3}
{"angle": "C8-C9-C16", "value_degrees": 119.7}
{"angle": "C10-C9-C16", "value_degrees": 123.0}
{"angle": "C9-C10-O11", "value_degrees": 121.9}

**Br[C@@H]1CC[C@H]([C@H]2CO2)C1**

{"bond": "Br1-C2", "length_angstrom": 1.967}
{"bond": "C2-C3", "length_angstrom": 1.519}
{"bond": "C3-C4", "length_angstrom": 1.529}
{"bond": "C4-C5", "length_angstrom": 1.546}
{"bond": "C5-C6", "length_angstrom": 1.500}
{"bond": "C6-C7", "length_angstrom": 1.460}
{"bond": "C7-O8", "length_angstrom": 1.432}
{"bond": "C5-C9", "length_angstrom": 1.549}
{"bond": "C9-C2", "length_angstrom": 1.522}
{"bond": "O8-C6", "length_angstrom": 1.430}
{"bond": "C2-H10", "length_angstrom": 1.084}
{"bond": "C3-H11", "length_angstrom": 1.087}
{"bond": "C3-H12", "length_angstrom": 1.094}
{"bond": "C4-H13", "length_angstrom": 1.091}
{"bond": "C4-H14", "length_angstrom": 1.088}
{"bond": "C5-H15", "length_angstrom": 1.091}
{"bond": "C6-H16", "length_angstrom": 1.086}
{"bond": "C7-H17", "length_angstrom": 1.083}
{"bond": "C7-H18", "length_angstrom": 1.082}
{"bond": "C9-H19", "length_angstrom": 1.088}
{"bond": "C9-H20", "length_angstrom": 1.092}

{"angle": "Br1-C2-C3", "value_degrees": 109.6}
{"angle": "Br1-C2-C9", "value_degrees": 110.4}
{"angle": "C3-C2-C9", "value_degrees": 103.8}
{"angle": "C2-C3-C4", "value_degrees": 103.6}
{"angle": "C3-C4-C5", "value_degrees": 105.1}
{"angle": "C4-C5-C6", "value_degrees": 111.8}
{"angle": "C4-C5-C9", "value_degrees": 105.6}
{"angle": "C6-C5-C9", "value_degrees": 112.2}
{"angle": "C5-C6-C7", "value_degrees": 121.7}
{"angle": "C5-C6-O8", "value_degrees": 116.0}
{"angle": "C7-C6-O8", "value_degrees": 59.4}
{"angle": "C6-C7-O8", "value_degrees": 59.2}
{"angle": "C7-O8-C6", "value_degrees": 61.4}
{"angle": "C5-C9-C2", "value_degrees": 105.8}

**C=C(CO)CO/C=C\[SiH3]**

{"bond": "C1=C2", "length_angstrom": 1.332}
{"bond": "C2-C3", "length_angstrom": 1.505}
{"bond": "C3-O4", "length_angstrom": 1.418}
{"bond": "C2-C5", "length_angstrom": 1.500}
{"bond": "C5-O6", "length_angstrom": 1.431}
{"bond": "O6-C7", "length_angstrom": 1.359}
{"bond": "C7=C8", "length_angstrom": 1.336}
{"bond": "C8-Si9", "length_angstrom": 1.852}
{"bond": "C1-H10", "length_angstrom": 1.082}
{"bond": "C1-H11", "length_angstrom": 1.082}
{"bond": "C3-H12", "length_angstrom": 1.094}
{"bond": "C3-H13", "length_angstrom": 1.088}
{"bond": "O4-H14", "length_angstrom": 0.960}
{"bond": "C5-H15", "length_angstrom": 1.088}
{"bond": "C5-H16", "length_angstrom": 1.092}
{"bond": "C7-H17", "length_angstrom": 1.086}
{"bond": "C8-H18", "length_angstrom": 1.081}
{"bond": "Si9-H19", "length_angstrom": 1.476}
{"bond": "Si9-H20", "length_angstrom": 1.480}
{"bond": "Si9-H21", "length_angstrom": 1.475}

{"angle": "C1-C2-C3", "value_degrees": 122.8}
{"angle": "C1-C2-C5", "value_degrees": 121.7}
{"angle": "C3-C2-C5", "value_degrees": 115.5}
{"angle": "C2-C3-O4", "value_degrees": 112.4}
{"angle": "C2-C5-O6", "value_degrees": 111.3}
{"angle": "C5-O6-C7", "value_degrees": 114.7}
{"angle": "O6-C7-C8", "value_degrees": 120.5}
{"angle": "C7-C8-Si9", "value_degrees": 121.2}

**C[P@@](COC(F)(F)F)C1COC1**

{"bond": "C1-P2", "length_angstrom": 1.834}
{"bond": "P2-C3", "length_angstrom": 1.840}
{"bond": "C3-O4", "length_angstrom": 1.444}
{"bond": "O4-C5", "length_angstrom": 1.338}
{"bond": "C5-F6", "length_angstrom": 1.338}
{"bond": "C5-F7", "length_angstrom": 1.321}
{"bond": "C5-F8", "length_angstrom": 1.338}
{"bond": "P2-C9", "length_angstrom": 1.833}
{"bond": "C9-C10", "length_angstrom": 1.539}
{"bond": "C10-O11", "length_angstrom": 1.440}
{"bond": "O11-C12", "length_angstrom": 1.440}
{"bond": "C12-C9", "length_angstrom": 1.540}
{"bond": "C1-H13", "length_angstrom": 1.088}
{"bond": "C1-H14", "length_angstrom": 1.090}
{"bond": "C1-H15", "length_angstrom": 1.089}
{"bond": "C3-H16", "length_angstrom": 1.090}
{"bond": "C3-H17", "length_angstrom": 1.091}
{"bond": "C9-H18", "length_angstrom": 1.088}
{"bond": "C10-H19", "length_angstrom": 1.092}
{"bond": "C10-H20", "length_angstrom": 1.091}
{"bond": "C12-H21", "length_angstrom": 1.091}
{"bond": "C12-H22", "length_angstrom": 1.091}

{"angle": "C1-P2-C3", "value_degrees": 99.9}
{"angle": "C1-P2-C9", "value_degrees": 100.0}
{"angle": "C3-P2-C9", "value_degrees": 98.8}
{"angle": "P2-C3-O4", "value_degrees": 111.4}
{"angle": "C3-O4-C5", "value_degrees": 114.9}
{"angle": "O4-C5-F6", "value_degrees": 112.6}
{"angle": "O4-C5-F7", "value_degrees": 108.4}
{"angle": "O4-C5-F8", "value_degrees": 112.5}
{"angle": "F6-C5-F7", "value_degrees": 108.3}
{"angle": "F6-C5-F8", "value_degrees": 106.5}
{"angle": "F7-C5-F8", "value_degrees": 108.3}
{"angle": "P2-C9-C10", "value_degrees": 114.2}
{"angle": "P2-C9-C12", "value_degrees": 114.0}
{"angle": "C10-C9-C12", "value_degrees": 84.2}

**COC(=O)[C@@H]1CCC=C[C@@H]1S**

{"bond": "C1-O2", "length_angstrom": 1.432}
{"bond": "O2-C3", "length_angstrom": 1.344}
{"bond": "C3=O4", "length_angstrom": 1.203}
{"bond": "C3-C5", "length_angstrom": 1.510}
{"bond": "C5-C6", "length_angstrom": 1.520}
{"bond": "C6-C7", "length_angstrom": 1.523}
{"bond": "C7-C8", "length_angstrom": 1.500}
{"bond": "C8=C9", "length_angstrom": 1.335}
{"bond": "C9-C10", "length_angstrom": 1.496}
{"bond": "C10-S11", "length_angstrom": 1.831}
{"bond": "C10-C5", "length_angstrom": 1.535}
{"bond": "C1-H12", "length_angstrom": 1.087}
{"bond": "C1-H13", "length_angstrom": 1.086}
{"bond": "C1-H14", "length_angstrom": 1.084}
{"bond": "C5-H15", "length_angstrom": 1.096}
{"bond": "C6-H16", "length_angstrom": 1.088}
{"bond": "C6-H17", "length_angstrom": 1.092}
{"bond": "C7-H18", "length_angstrom": 1.095}
{"bond": "C7-H19", "length_angstrom": 1.091}
{"bond": "C8-H20", "length_angstrom": 1.083}
{"bond": "C9-H21", "length_angstrom": 1.082}
{"bond": "C10-H22", "length_angstrom": 1.090}
{"bond": "S11-H23", "length_angstrom": 1.337}

{"angle": "C1-O2-C3", "value_degrees": 114.3}
{"angle": "O2-C3-O4", "value_degrees": 123.6}
{"angle": "O2-C3-C5", "value_degrees": 111.0}
{"angle": "O4-C3-C5", "value_degrees": 125.5}
{"angle": "C3-C5-C6", "value_degrees": 111.8}
{"angle": "C3-C5-C10", "value_degrees": 111.4}
{"angle": "C6-C5-C10", "value_degrees": 111.2}
{"angle": "C5-C6-C7", "value_degrees": 110.0}
{"angle": "C6-C7-C8", "value_degrees": 112.0}
{"angle": "C7-C8-C9", "value_degrees": 123.6}
{"angle": "C8-C9-C10", "value_degrees": 123.3}
{"angle": "C9-C10-S11", "value_degrees": 110.5}
{"angle": "C9-C10-C5", "value_degrees": 111.4}
{"angle": "S11-C10-C5", "value_degrees": 113.6}

**COC(=O)[C@@H]1CCC=C[C@H]1S**

{"bond": "C1-O2", "length_angstrom": 1.432}
{"bond": "O2-C3", "length_angstrom": 1.340}
{"bond": "C3=O4", "length_angstrom": 1.207}
{"bond": "C3-C5", "length_angstrom": 1.507}
{"bond": "C5-C6", "length_angstrom": 1.534}
{"bond": "C6-C7", "length_angstrom": 1.523}
{"bond": "C7-C8", "length_angstrom": 1.500}
{"bond": "C8=C9", "length_angstrom": 1.334}
{"bond": "C9-C10", "length_angstrom": 1.502}
{"bond": "C10-S11", "length_angstrom": 1.827}
{"bond": "C10-C5", "length_angstrom": 1.523}
{"bond": "C1-H12", "length_angstrom": 1.087}
{"bond": "C1-H13", "length_angstrom": 1.084}
{"bond": "C1-H14", "length_angstrom": 1.086}
{"bond": "C5-H15", "length_angstrom": 1.092}
{"bond": "C6-H16", "length_angstrom": 1.093}
{"bond": "C6-H17", "length_angstrom": 1.089}
{"bond": "C7-H18", "length_angstrom": 1.091}
{"bond": "C7-H19", "length_angstrom": 1.094}
{"bond": "C8-H20", "length_angstrom": 1.083}
{"bond": "C9-H21", "length_angstrom": 1.083}
{"bond": "C10-H22", "length_angstrom": 1.091}
{"bond": "S11-H23", "length_angstrom": 1.338}

{"angle": "C1-O2-C3", "value_degrees": 114.6}
{"angle": "O2-C3-O4", "value_degrees": 123.3}
{"angle": "O2-C3-C5", "value_degrees": 111.2}
{"angle": "O4-C3-C5", "value_degrees": 125.4}
{"angle": "C3-C5-C6", "value_degrees": 110.0}
{"angle": "C3-C5-C10", "value_degrees": 111.0}
{"angle": "C6-C5-C10", "value_degrees": 109.9}
{"angle": "C5-C6-C7", "value_degrees": 110.0}
{"angle": "C6-C7-C8", "value_degrees": 111.7}
{"angle": "C7-C8-C9", "value_degrees": 123.5}
{"angle": "C8-C9-C10", "value_degrees": 123.3}
{"angle": "C9-C10-S11", "value_degrees": 107.8}
{"angle": "C9-C10-C5", "value_degrees": 111.1}
{"angle": "S11-C10-C5", "value_degrees": 112.2}